Calculated electron affinities of radicals (gas phase, 298.15 K, ±3 kJ/mol):

radical	anion	electron affinity (kJ/mol)
[NH]C(=O)C=NC(=O)Cc1ccc(F)cc1	[NH-]C(=O)C=NC(=O)Cc1ccc(F)cc1	372.1
NC(=O)C=NC(=O)[CH]c1ccc(F)cc1	NC(=O)C=NC(=O)[CH-]c1ccc(F)cc1	265.7
CC(C)C(Oc1ncncn1)n1ccnc1C[O]	CC(C)C(Oc1ncncn1)n1ccnc1C[O-]	255.7